Heats of reaction, calculated (gas phase, 298.15 K, ±0.7 kcal/mol):

reaction	type	heat of reaction (kcal/mol)
CSc1cnccc1NC(=O)CCl + hydrogen chloride, Cl -> CSc1cnccc1NC(C)=O + chlorine, ClCl	reverse of the chlorination of a saturated carbon	26.3
CSc1cnc(Cl)cc1NC(C)=O + hydrogen chloride, Cl -> CSc1cnccc1NC(C)=O + chlorine, ClCl	reverse of the chlorination of the aromatic ring	30.5
CSc1c(NC(C)=O)ccnc1[N+](=O)[O-] + water, O -> CSc1cnccc1NC(C)=O + nitric acid, O[N+](=O)[O-]	reverse of the nitration of the aromatic ring with nitric acid	26.6
acetic acid, CC(=O)O + CSc1cnccc1N -> CSc1cnccc1NC(C)=O + water, O	reverse of the hydrolysis of the C(=O)-N bond	0.0
CSc1cnc([N+](=O)[O-])cc1NC(C)=O + water, O -> CSc1cnccc1NC(C)=O + nitric acid, O[N+](=O)[O-]	reverse of the nitration of the aromatic ring with nitric acid	27.7
ethane, CC + CSc1cnccc1NC=O -> CSc1cnccc1NC(C)=O + methane, C	reverse of the exchange of groups with methane	-9.2
CC(=O)Nc1ccncc1SCCl + hydrogen chloride, Cl -> CSc1cnccc1NC(C)=O + chlorine, ClCl	reverse of the chlorination of a saturated carbon	27.3
CSc1c(NC(C)=O)ccnc1Cl + hydrogen chloride, Cl -> CSc1cnccc1NC(C)=O + chlorine, ClCl	reverse of the chlorination of the aromatic ring	29.8
CSc1cnc(Cl)cc1OC(C)=O + hydrogen chloride, Cl -> CSc1cnccc1OC(C)=O + chlorine, ClCl	reverse of the chlorination of the aromatic ring	30.2
ethane, CC + CSc1cnccc1OC=O -> CSc1cnccc1OC(C)=O + methane, C	reverse of the exchange of groups with methane	-11.1
CC(=O)Oc1ccncc1SCCl + hydrogen chloride, Cl -> CSc1cnccc1OC(C)=O + chlorine, ClCl	reverse of the chlorination of a saturated carbon	26.9
CSc1cnc([N+](=O)[O-])cc1OC(C)=O + water, O -> CSc1cnccc1OC(C)=O + nitric acid, O[N+](=O)[O-]	reverse of the nitration of the aromatic ring with nitric acid	27.8
acetic acid, CC(=O)O + CSc1cnccc1O -> CSc1cnccc1OC(C)=O + water, O	reverse of the hydrolysis of the C(=O)-O bond	6.1
CSc1cnccc1OC(=O)CCl + hydrogen chloride, Cl -> CSc1cnccc1OC(C)=O + chlorine, ClCl	reverse of the chlorination of a saturated carbon	22.7
CSc1c(OC(C)=O)ccnc1[N+](=O)[O-] + water, O -> CSc1cnccc1OC(C)=O + nitric acid, O[N+](=O)[O-]	reverse of the nitration of the aromatic ring with nitric acid	25.3
CSc1c(OC(C)=O)ccnc1Cl + hydrogen chloride, Cl -> CSc1cnccc1OC(C)=O + chlorine, ClCl	reverse of the chlorination of the aromatic ring	29.6
ClCc1ccncc1-c1ccccc1 + hydrogen chloride, Cl -> Cc1ccncc1-c1ccccc1 + chlorine, ClCl	reverse of the chlorination of a saturated carbon	26.8
Cc1c(-c2ccccc2)cncc1[N+](=O)[O-] + water, O -> Cc1ccncc1-c1ccccc1 + nitric acid, O[N+](=O)[O-]	reverse of the nitration of the aromatic ring with nitric acid	26.5
Cc1c(Cl)cncc1-c1ccccc1 + hydrogen chloride, Cl -> Cc1ccncc1-c1ccccc1 + chlorine, ClCl	reverse of the chlorination of the aromatic ring	29.0
Cc1ccncc1-c1ccccc1[N+](=O)[O-] + water, O -> Cc1ccncc1-c1ccccc1 + nitric acid, O[N+](=O)[O-]	reverse of the nitration of the aromatic ring with nitric acid	27.4
Cc1ccnc(Cl)c1-c1ccccc1 + hydrogen chloride, Cl -> Cc1ccncc1-c1ccccc1 + chlorine, ClCl	reverse of the chlorination of the aromatic ring	30.0
CC(C)(C)c1cnccc1CCl + hydrogen chloride, Cl -> Cc1ccncc1C(C)(C)C + chlorine, ClCl	reverse of the chlorination of a saturated carbon	26.4
Cc1c(Cl)cncc1C(C)(C)C + hydrogen chloride, Cl -> Cc1ccncc1C(C)(C)C + chlorine, ClCl	reverse of the chlorination of the aromatic ring	28.9
Cc1cc([N+](=O)[O-])ncc1C(C)(C)C + water, O -> Cc1ccncc1C(C)(C)C + nitric acid, O[N+](=O)[O-]	reverse of the nitration of the aromatic ring with nitric acid	29.8
Cc1cc(Cl)ncc1C(C)(C)C + hydrogen chloride, Cl -> Cc1ccncc1C(C)(C)C + chlorine, ClCl	reverse of the chlorination of the aromatic ring	31.3
Cc1ccncc1C(C)(C)CCl + hydrogen chloride, Cl -> Cc1ccncc1C(C)(C)C + chlorine, ClCl	reverse of the chlorination of a saturated carbon	28.8
Cc1c([N+](=O)[O-])cncc1C(C)(C)C + water, O -> Cc1ccncc1C(C)(C)C + nitric acid, O[N+](=O)[O-]	reverse of the nitration of the aromatic ring with nitric acid	26.1
isobutane, CC(C)C + Cc1ccncc1C -> Cc1ccncc1C(C)(C)C + methane, C	reverse of the exchange of groups with methane	2.4
ethane, CC + CCc1cnccc1C -> Cc1ccncc1C(C)C + methane, C	reverse of the exchange of groups with methane	-2.9
Cc1ccnc([N+](=O)[O-])c1C(C)C + water, O -> Cc1ccncc1C(C)C + nitric acid, O[N+](=O)[O-]	reverse of the nitration of the aromatic ring with nitric acid	26.4
CC(C)c1cnccc1CCl + hydrogen chloride, Cl -> Cc1ccncc1C(C)C + chlorine, ClCl	reverse of the chlorination of a saturated carbon	26.6
Cc1cc(Cl)ncc1C(C)C + hydrogen chloride, Cl -> Cc1ccncc1C(C)C + chlorine, ClCl	reverse of the chlorination of the aromatic ring	31.1
Cc1ccncc1C(C)(C)Cl + hydrogen chloride, Cl -> Cc1ccncc1C(C)C + chlorine, ClCl	reverse of the chlorination of a saturated carbon	28.6
Cc1cc([N+](=O)[O-])ncc1C(C)C + water, O -> Cc1ccncc1C(C)C + nitric acid, O[N+](=O)[O-]	reverse of the nitration of the aromatic ring with nitric acid	29.7
FC(F)(F)c1cnccc1CCl + hydrogen chloride, Cl -> Cc1ccncc1C(F)(F)F + chlorine, ClCl	reverse of the chlorination of a saturated carbon	24.3
Cc1ccnc(Cl)c1C(F)(F)F + hydrogen chloride, Cl -> Cc1ccncc1C(F)(F)F + chlorine, ClCl	reverse of the chlorination of the aromatic ring	24.6
Cc1ccncc1C + fluoroform, FC(F)F -> Cc1ccncc1C(F)(F)F + methane, C	reverse of the exchange of groups with methane	-3.4
Cc1ccnc([N+](=O)[O-])c1C(F)(F)F + water, O -> Cc1ccncc1C(F)(F)F + nitric acid, O[N+](=O)[O-]	reverse of the nitration of the aromatic ring with nitric acid	20.9
Cc1cc([N+](=O)[O-])ncc1C(F)(F)F + water, O -> Cc1ccncc1C(F)(F)F + nitric acid, O[N+](=O)[O-]	reverse of the nitration of the aromatic ring with nitric acid	27.2
Cc1cc(Cl)ncc1C(F)(F)F + hydrogen chloride, Cl -> Cc1ccncc1C(F)(F)F + chlorine, ClCl	reverse of the chlorination of the aromatic ring	30.5
Cc1ccncc1C + formamide, NC=O -> Cc1ccncc1C(N)=O + methane, C	reverse of the exchange of groups with methane	-6.5
Cc1ccncc1C(=O)O + ammonia, N -> Cc1ccncc1C(N)=O + water, O	reverse of the hydrolysis of the C(=O)-N bond	-0.5
Cc1cc([N+](=O)[O-])ncc1C(N)=O + water, O -> Cc1ccncc1C(N)=O + nitric acid, O[N+](=O)[O-]	reverse of the nitration of the aromatic ring with nitric acid	28.1
Cc1c(C(N)=O)cncc1[N+](=O)[O-] + water, O -> Cc1ccncc1C(N)=O + nitric acid, O[N+](=O)[O-]	reverse of the nitration of the aromatic ring with nitric acid	24.6
NC(=O)c1cnccc1CCl + hydrogen chloride, Cl -> Cc1ccncc1C(N)=O + chlorine, ClCl	reverse of the chlorination of a saturated carbon	26.2
Cc1c(Cl)cncc1C(N)=O + hydrogen chloride, Cl -> Cc1ccncc1C(N)=O + chlorine, ClCl	reverse of the chlorination of the aromatic ring	28.0
Cc1ccnc(Cl)c1C(N)=O + hydrogen chloride, Cl -> Cc1ccncc1C(N)=O + chlorine, ClCl	reverse of the chlorination of the aromatic ring	29.0
Cc1ccncc1CO -> Cc1ccncc1C=O + hydrogen, [H][H]	reverse of the hydrogenation of the C=O bond	15.2
Cc1cc(Cl)ncc1C=O + hydrogen chloride, Cl -> Cc1ccncc1C=O + chlorine, ClCl	reverse of the chlorination of the aromatic ring	30.7
COC(O)c1cnccc1C -> Cc1ccncc1C=O + methanol, CO	reverse of the addition of methanol to the carbonyl group	8.5
Cc1c(C=O)cncc1[N+](=O)[O-] + water, O -> Cc1ccncc1C=O + nitric acid, O[N+](=O)[O-]	reverse of the nitration of the aromatic ring with nitric acid	23.5
Cc1c(Cl)cncc1C=O + hydrogen chloride, Cl -> Cc1ccncc1C=O + chlorine, ClCl	reverse of the chlorination of the aromatic ring	27.4
Cc1ccncc1C(O)O -> Cc1ccncc1C=O + water, O	reverse of the hydration of the carbonyl group	3.5
formaldehyde, C=O + Cc1ccncc1C -> Cc1ccncc1C=O + methane, C	reverse of the exchange of groups with methane	-10.8
Cc1ccncc1C(O)C#N -> Cc1ccncc1C=O + hydrogen cyanide, C#N	reverse of the addition of hydrogen cyanide to the carbonyl group	9.1
Cc1ccncc1Cc1cccc([N+](=O)[O-])c1 + water, O -> Cc1ccncc1Cc1ccccc1 + nitric acid, O[N+](=O)[O-]	reverse of the nitration of the aromatic ring with nitric acid	30.6
Cc1ccncc1C(Cl)c1ccccc1 + hydrogen chloride, Cl -> Cc1ccncc1Cc1ccccc1 + chlorine, ClCl	reverse of the chlorination of a saturated carbon	27.0
Cc1ccncc1Cc1cccc(Cl)c1 + hydrogen chloride, Cl -> Cc1ccncc1Cc1ccccc1 + chlorine, ClCl	reverse of the chlorination of the aromatic ring	29.5
Cc1ccncc1Cc1ccccc1[N+](=O)[O-] + water, O -> Cc1ccncc1Cc1ccccc1 + nitric acid, O[N+](=O)[O-]	reverse of the nitration of the aromatic ring with nitric acid	28.0
ClCc1ccncc1Cc1ccccc1 + hydrogen chloride, Cl -> Cc1ccncc1Cc1ccccc1 + chlorine, ClCl	reverse of the chlorination of a saturated carbon	26.7
Cc1c(Cl)cncc1Cc1ccccc1 + hydrogen chloride, Cl -> Cc1ccncc1Cc1ccccc1 + chlorine, ClCl	reverse of the chlorination of the aromatic ring	28.6
toluene, Cc1ccccc1 + Cc1ccncc1C -> Cc1ccncc1Cc1ccccc1 + methane, C	reverse of the exchange of groups with methane	-2.9
Cc1c(F)cncc1Cl + hydrogen chloride, Cl -> Cc1ccncc1F + chlorine, ClCl	reverse of the chlorination of the aromatic ring	28.4
Fc1cnccc1CCl + hydrogen chloride, Cl -> Cc1ccncc1F + chlorine, ClCl	reverse of the chlorination of a saturated carbon	24.7
Cc1c(F)cncc1[N+](=O)[O-] + water, O -> Cc1ccncc1F + nitric acid, O[N+](=O)[O-]	reverse of the nitration of the aromatic ring with nitric acid	25.1
Cc1ccnc([N+](=O)[O-])c1F + water, O -> Cc1ccncc1F + nitric acid, O[N+](=O)[O-]	reverse of the nitration of the aromatic ring with nitric acid	23.2
Cc1ccnc(Cl)c1F + hydrogen chloride, Cl -> Cc1ccncc1F + chlorine, ClCl	reverse of the chlorination of the aromatic ring	28.8
Nc1cnccc1CCl + hydrogen chloride, Cl -> Cc1ccncc1N + chlorine, ClCl	reverse of the chlorination of a saturated carbon	27.7
Cc1c(N)cncc1[N+](=O)[O-] + water, O -> Cc1ccncc1N + nitric acid, O[N+](=O)[O-]	reverse of the nitration of the aromatic ring with nitric acid	26.5
Cc1cc(Cl)ncc1N + hydrogen chloride, Cl -> Cc1ccncc1N + chlorine, ClCl	reverse of the chlorination of the aromatic ring	30.8
Cc1ccnc(Cl)c1N + hydrogen chloride, Cl -> Cc1ccncc1N + chlorine, ClCl	reverse of the chlorination of the aromatic ring	32.7
Cc1ccnc([N+](=O)[O-])c1N + water, O -> Cc1ccncc1N + nitric acid, O[N+](=O)[O-]	reverse of the nitration of the aromatic ring with nitric acid	31.1
CN(C)c1cnccc1CCl + hydrogen chloride, Cl -> Cc1ccncc1N(C)C + chlorine, ClCl	reverse of the chlorination of a saturated carbon	26.6
Cc1cc([N+](=O)[O-])ncc1N(C)C + water, O -> Cc1ccncc1N(C)C + nitric acid, O[N+](=O)[O-]	reverse of the nitration of the aromatic ring with nitric acid	30.2
Cc1ccnc([N+](=O)[O-])c1N(C)C + water, O -> Cc1ccncc1N(C)C + nitric acid, O[N+](=O)[O-]	reverse of the nitration of the aromatic ring with nitric acid	24.8
Cc1c(Cl)cncc1N(C)C + hydrogen chloride, Cl -> Cc1ccncc1N(C)C + chlorine, ClCl	reverse of the chlorination of the aromatic ring	29.3
Cc1ccnc(Cl)c1N(C)C + hydrogen chloride, Cl -> Cc1ccncc1N(C)C + chlorine, ClCl	reverse of the chlorination of the aromatic ring	28.5
Cc1ccncc1N(C)CCl + hydrogen chloride, Cl -> Cc1ccncc1N(C)C + chlorine, ClCl	reverse of the chlorination of a saturated carbon	33.3